Conformers (calculated, isolated molecules, atoms numbered as in the SMILES, hydrogens last, ±0.1 kcal/mol)

CC[C@]1(NN)[C@H](Br)CC[C@H]2CCO[C@@]21Oc1ccnnn1

conformer: shape | energy above the lowest (kcal/mol)
1: C1-C2-C3-N4 -59°; C2-C3-N4-N5 -155°; C3-N4-N5-H28 -152°; O13-C14-O15-C16 -26°; C14-O15-C16-C17 -25°; C2 on C3 axial; N4 on C3 equatorial; Br7 on C6 equatorial; C11 on C10 equatorial; O13 on C14 equatorial; O15 on C14 axial | 0.00
2: C1-C2-C3-N4 21°; C2-C3-N4-N5 -159°; C3-N4-N5-H28 -152°; O13-C14-O15-C16 -28°; C14-O15-C16-C17 -21°; C2 on C3 axial; N4 on C3 equatorial; Br7 on C6 equatorial; C11 on C10 equatorial; O13 on C14 equatorial; O15 on C14 axial | 1.31
3: C1-C2-C3-N4 -58°; C2-C3-N4-N5 -147°; C3-N4-N5-H28 -75°; O13-C14-O15-C16 -12°; C14-O15-C16-C17 -45°; C2 on C3 axial; N4 on C3 equatorial; Br7 on C6 equatorial; C11 on C10 equatorial; O13 on C14 equatorial; O15 on C14 axial | 1.33
4: C1-C2-C3-N4 -90°; C2-C3-N4-N5 54°; C3-N4-N5-H28 90°; O13-C14-O15-C16 -21°; C14-O15-C16-C17 140°; C2 on C3 axial; N4 on C3 equatorial; Br7 on C6 equatorial; C11 on C10 equatorial; O13 on C14 equatorial; O15 on C14 axial | 1.99
5: C1-C2-C3-N4 -45°; C2-C3-N4-N5 -54°; C3-N4-N5-H28 89°; O13-C14-O15-C16 -38°; C14-O15-C16-C17 157°; hydrogen bond N4-H···N21 2.05 Å | 3.21

CC(F)(F)[C@H](c1ncncc1[Si](C)(C)C)[C@H](O)n1ncnn1

1: C1-C2-C5-C6 77°; C2-C5-C6-N7 -73°; C10-C11-Si12-C13 53°; C2-C5-C16-O17 -48°; C5-C16-O17-H39 -36° | 0.00
2: C1-C2-C5-C6 76°; C2-C5-C6-N7 -80°; C10-C11-Si12-C13 -170°; C2-C5-C16-O17 -49°; C5-C16-O17-H39 -38° | 0.35
3: C1-C2-C5-C6 76°; C2-C5-C6-N7 -88°; C10-C11-Si12-C13 -168°; C2-C5-C16-O17 63°; C5-C16-O17-H39 44°; hydrogen bond O17-H···N7 1.87 Å | 2.99
4: C1-C2-C5-C6 -161°; C2-C5-C6-N7 -78°; C10-C11-Si12-C13 -110°; C2-C5-C16-O17 -62°; C5-C16-O17-H39 -65° | 3.41
5: C1-C2-C5-C6 172°; C2-C5-C6-N7 -90°; C10-C11-Si12-C13 -163°; C2-C5-C16-O17 45°; C5-C16-O17-H39 56°; hydrogen bond O17-H···N7 2.04 Å | 3.78

CC(F)(F)[C@H](c1ncncc1[Si](C)(C)C)[C@@H](O)n1ncnn1

1: C1-C2-C5-C6 69°; C2-C5-C6-N7 -75°; C10-C11-Si12-C13 -114°; C2-C5-C16-O17 71°; C5-C16-O17-H39 35°; hydrogen bond O17-H···N7 1.88 Å | 0.00
2: C1-C2-C5-C6 64°; C2-C5-C6-N7 -81°; C10-C11-Si12-C13 -161°; C2-C5-C16-O17 71°; C5-C16-O17-H39 37°; hydrogen bond O17-H···N7 1.86 Å | 1.06
3: C1-C2-C5-C6 62°; C2-C5-C6-N7 -80°; C10-C11-Si12-C13 -168°; C2-C5-C16-O17 69°; C5-C16-O17-H39 40°; hydrogen bond O17-H···N7 1.89 Å | 1.15
4: C1-C2-C5-C6 176°; C2-C5-C6-N7 -76°; C10-C11-Si12-C13 -113°; C2-C5-C16-O17 64°; C5-C16-O17-H39 36°; hydrogen bond O17-H···N7 1.88 Å | 2.34
5: C1-C2-C5-C6 77°; C2-C5-C6-N7 -69°; C10-C11-Si12-C13 -2°; C2-C5-C16-O17 180°; C5-C16-O17-H39 61° | 3.08

C=C(C)C(=C)/C=C/S(C)(=O)=O

1: C1-C2-C4-C5 68°; C2-C4-C6-C7 10°; C6-C7-S8-C9 -114° | 0.00
2: C1-C2-C4-C5 -69°; C2-C4-C6-C7 -11°; C6-C7-S8-C9 -114° | 0.34
3: C1-C2-C4-C5 46°; C2-C4-C6-C7 143°; C6-C7-S8-C9 114° | 2.29

C=C(C)C(=C)/C=C\S(C)(=O)=O

1: C1-C2-C4-C5 -173°; C2-C4-C6-C7 -124°; C6-C7-S8-C9 51° | 0.00
2: C1-C2-C4-C5 -179°; C2-C4-C6-C7 -105°; C6-C7-S8-C9 -87° | 1.61
3: C1-C2-C4-C5 -42°; C2-C4-C6-C7 -126°; C6-C7-S8-C9 51° | 2.98

O=C1CC[C@H](Cl)C[C@H]1CO

1: C7-C8-C9-O10 62°; C8-C9-O10-H21 70°; hydrogen bond O10-H···O1 2.17 Å | 0.00
2: C7-C8-C9-O10 -176°; C8-C9-O10-H21 -66°; hydrogen bond O10-H···O1 2.13 Å | 0.47
3: C7-C8-C9-O10 -59°; C8-C9-O10-H21 -177° | 2.75
4: C7-C8-C9-O10 63°; C8-C9-O10-H21 178° | 4.29